## Computed conformers (isolated molecules, atoms numbered as in the SMILES, hydrogens last, ±0.4 kJ/mol)

### NN[C@@H](CCN1CCCC1)c1ccc2cnccc2n1

{"conformer": "1", "shape": "H21-N1-N2-C3 84°; N1-N2-C3-C4 170°; N2-C3-C4-C5 -58°; C3-C4-C5-N6 -48°; C4-C5-N6-C7 -66°", "delta_e_kj_per_mol": 0.0}
{"conformer": "2", "shape": "H21-N1-N2-C3 88°; N1-N2-C3-C4 -64°; N2-C3-C4-C5 -162°; C3-C4-C5-N6 -62°; C4-C5-N6-C7 167°; hydrogen bond N1-H···N20 2.18 Å", "delta_e_kj_per_mol": 0.6}
{"conformer": "3", "shape": "H21-N1-N2-C3 158°; N1-N2-C3-C4 -56°; N2-C3-C4-C5 -55°; C3-C4-C5-N6 -171°; C4-C5-N6-C7 -69°", "delta_e_kj_per_mol": 8.2}
{"conformer": "4", "shape": "H21-N1-N2-C3 -88°; N1-N2-C3-C4 -59°; N2-C3-C4-C5 -172°; C3-C4-C5-N6 50°; C4-C5-N6-C7 -175°", "delta_e_kj_per_mol": 10.0}
{"conformer": "5", "shape": "H21-N1-N2-C3 88°; N1-N2-C3-C4 -62°; N2-C3-C4-C5 -56°; C3-C4-C5-N6 176°; C4-C5-N6-C7 -174°; hydrogen bond N1-H···N20 2.18 Å", "delta_e_kj_per_mol": 11.1}

### NN[C@@H](CCOC(=O)c1nnon1)CC1(CO)CCNCC1

{"conformer": "1", "shape": "H23-N1-N2-C3 -91°; N1-N2-C3-C4 -69°; N2-C3-C4-C5 -55°; C3-C4-C5-O6 -62°; C4-C5-O6-C7 171°; C14 on C15 equatorial; C16 on C15 axial; hydrogen bond N2-H···O17 2.26 Å", "delta_e_kj_per_mol": 0.0}
{"conformer": "2", "shape": "H23-N1-N2-C3 149°; N1-N2-C3-C4 60°; N2-C3-C4-C5 68°; C3-C4-C5-O6 -157°; C4-C5-O6-C7 79°", "delta_e_kj_per_mol": 9.7}
{"conformer": "3", "shape": "H23-N1-N2-C3 -157°; N1-N2-C3-C4 69°; N2-C3-C4-C5 -157°; C3-C4-C5-O6 -69°; C4-C5-O6-C7 -83°; C14 on C15 equatorial; C16 on C15 axial", "delta_e_kj_per_mol": 9.7}
{"conformer": "4", "shape": "H23-N1-N2-C3 -178°; N1-N2-C3-C4 -49°; N2-C3-C4-C5 -51°; C3-C4-C5-O6 -176°; C4-C5-O6-C7 81°; C14 on C15 equatorial; C16 on C15 axial", "delta_e_kj_per_mol": 11.7}
{"conformer": "5", "shape": "H23-N1-N2-C3 43°; N1-N2-C3-C4 48°; N2-C3-C4-C5 65°; C3-C4-C5-O6 -61°; C4-C5-O6-C7 -76°", "delta_e_kj_per_mol": 15.3}

### NN[C@@H](CO)[C@@H]1CC[C@@H](C(=O)C#CS(=O)(=O)CC(N)=O)C1

{"conformer": "1", "shape": "H22-N1-N2-C3 -155°; N1-N2-C3-C4 76°; N2-C3-C4-O5 -177°; C3-C4-O5-H28 166°; N2-C3-C6-C7 -78°; hydrogen bond N2-H···O20 2.24 Å; hydrogen bond N19-H···O15 2.05 Å", "delta_e_kj_per_mol": 0.0}
{"conformer": "2", "shape": "H22-N1-N2-C3 85°; N1-N2-C3-C4 64°; N2-C3-C4-O5 -76°; C3-C4-O5-H28 49°; N2-C3-C6-C7 174°; hydrogen bond N19-H···O15 2.12 Å", "delta_e_kj_per_mol": 13.7}
{"conformer": "3", "shape": "H22-N1-N2-C3 -158°; N1-N2-C3-C4 62°; N2-C3-C4-O5 -75°; C3-C4-O5-H28 50°; N2-C3-C6-C7 69°; hydrogen bond N19-H···O15 2.09 Å", "delta_e_kj_per_mol": 14.9}
{"conformer": "4", "shape": "H22-N1-N2-C3 -137°; N1-N2-C3-C4 -48°; N2-C3-C4-O5 78°; C3-C4-O5-H28 -44°; N2-C3-C6-C7 179°; hydrogen bond N19-H···O16 2.12 Å", "delta_e_kj_per_mol": 15.2}
{"conformer": "5", "shape": "H22-N1-N2-C3 102°; N1-N2-C3-C4 -47°; N2-C3-C4-O5 79°; C3-C4-O5-H28 -44°; N2-C3-C6-C7 -179°; hydrogen bond N19-H···O16 2.08 Å", "delta_e_kj_per_mol": 18.1}

### NN[C@@H](CO)[C@@H]1CC[C@H](C(=O)C#CS(=O)(=O)CC(N)=O)C1

{"conformer": "1", "shape": "H22-N1-N2-C3 -34°; N1-N2-C3-C4 84°; N2-C3-C4-O5 60°; C3-C4-O5-H28 -174°; N2-C3-C6-C7 71°; hydrogen bond N19-H···O16 2.11 Å", "delta_e_kj_per_mol": 0.0}
{"conformer": "2", "shape": "H22-N1-N2-C3 -167°; N1-N2-C3-C4 58°; N2-C3-C4-O5 -76°; C3-C4-O5-H28 55°; N2-C3-C6-C7 48°; hydrogen bond N1-H···O20 2.17 Å; hydrogen bond N19-H···O16 2.04 Å", "delta_e_kj_per_mol": 6.7}
{"conformer": "3", "shape": "H22-N1-N2-C3 -103°; N1-N2-C3-C4 -72°; N2-C3-C4-O5 -57°; C3-C4-O5-H28 40°; N2-C3-C6-C7 44°; hydrogen bond N19-H···O15 2.20 Å", "delta_e_kj_per_mol": 12.8}
{"conformer": "4", "shape": "H22-N1-N2-C3 -94°; N1-N2-C3-C4 61°; N2-C3-C4-O5 175°; C3-C4-O5-H28 81°; N2-C3-C6-C7 -83°; hydrogen bond O5-H···O20 1.93 Å; hydrogen bond N19-H···O5 2.03 Å", "delta_e_kj_per_mol": 17.0}
{"conformer": "5", "shape": "H22-N1-N2-C3 -157°; N1-N2-C3-C4 73°; N2-C3-C4-O5 48°; C3-C4-O5-H28 -37°; N2-C3-C6-C7 -73°; hydrogen bond N19-H···O16 2.09 Å", "delta_e_kj_per_mol": 24.7}

### NN[C@@H](CO)[C@@H]1CN[C@@H](CS(N)(=O)=O)C1

{"conformer": "1", "shape": "H16-N1-N2-C3 86°; N1-N2-C3-C4 75°; N2-C3-C4-O5 62°; C3-C4-O5-H22 -50°; N2-C3-C6-C7 -173°", "delta_e_kj_per_mol": 0.0}
{"conformer": "2", "shape": "H16-N1-N2-C3 -154°; N1-N2-C3-C4 160°; N2-C3-C4-O5 -54°; C3-C4-O5-H22 38°; N2-C3-C6-C7 63°; hydrogen bond N1-H···N8 2.24 Å", "delta_e_kj_per_mol": 3.6}
{"conformer": "3", "shape": "H16-N1-N2-C3 -86°; N1-N2-C3-C4 78°; N2-C3-C4-O5 58°; C3-C4-O5-H22 -43°; N2-C3-C6-C7 79°", "delta_e_kj_per_mol": 4.3}
{"conformer": "4", "shape": "H16-N1-N2-C3 -88°; N1-N2-C3-C4 -66°; N2-C3-C4-O5 77°; C3-C4-O5-H22 -49°; N2-C3-C6-C7 177°", "delta_e_kj_per_mol": 5.2}
{"conformer": "5", "shape": "H16-N1-N2-C3 -156°; N1-N2-C3-C4 78°; N2-C3-C4-O5 63°; C3-C4-O5-H22 -49°; N2-C3-C6-C7 -172°", "delta_e_kj_per_mol": 7.5}

### NN[C@@H](CO)[C@@H]1CN[C@H](CS(N)(=O)=O)C1

{"conformer": "1", "shape": "H16-N1-N2-C3 156°; N1-N2-C3-C4 156°; N2-C3-C4-O5 61°; C3-C4-O5-H22 67°; N2-C3-C6-C7 -62°; hydrogen bond O5-H···N8 1.89 Å", "delta_e_kj_per_mol": 0.0}
{"conformer": "2", "shape": "H16-N1-N2-C3 -32°; N1-N2-C3-C4 -75°; N2-C3-C4-O5 -53°; C3-C4-O5-H22 33°; N2-C3-C6-C7 165°; hydrogen bond N8-H···O13 2.30 Å", "delta_e_kj_per_mol": 5.6}
{"conformer": "3", "shape": "H16-N1-N2-C3 31°; N1-N2-C3-C4 155°; N2-C3-C4-O5 -53°; C3-C4-O5-H22 43°; N2-C3-C6-C7 -178°; hydrogen bond N12-H···N8 2.18 Å", "delta_e_kj_per_mol": 5.8}
{"conformer": "4", "shape": "H16-N1-N2-C3 -157°; N1-N2-C3-C4 64°; N2-C3-C4-O5 -75°; C3-C4-O5-H22 48°; N2-C3-C6-C7 172°", "delta_e_kj_per_mol": 6.8}
{"conformer": "5", "shape": "H16-N1-N2-C3 -85°; N1-N2-C3-C4 75°; N2-C3-C4-O5 54°; C3-C4-O5-H22 -36°; N2-C3-C6-C7 175°; hydrogen bond N8-H···O13 2.21 Å", "delta_e_kj_per_mol": 7.4}